# Proton affinities, computed (isolated molecules, 298.15 K, from a machine-learned potential, ±2 kJ/mol)

## CC(C)(C)C1CC=CC(=O)C1

| ion formed | atom | proton affinity (kJ/mol) |
| --- | --- | --- |
| CC(C)(C)C1CC=CC(=[OH+])C1 | O | 874.3 |

## C=CC(OC(=O)CS(C)(=O)=O)C(F)F

| ion formed | atom | proton affinity (kJ/mol) |
| --- | --- | --- |
| C=CC(OC(=[OH+])CS(C)(=O)=O)C(F)F | O | 834.6 |
| C=CC(OC(=O)CS(C)(=O)=[OH+])C(F)F | O | 823.0 |

## CCCOC=CC(F)F

| ion formed | atom | proton affinity (kJ/mol) |
| --- | --- | --- |
| CCC[OH+]C=CC(F)F | O | 777.3 |

## C#CCCC(=N)C(C)C

| ion formed | atom | proton affinity (kJ/mol) |
| --- | --- | --- |
| C#CCCC(=[NH2+])C(C)C | N | 964.8 |

## O=[N+]([O-])N1CCN(c2ccccc2)CC1

| ion formed | atom | proton affinity (kJ/mol) |
| --- | --- | --- |
| O=[N+]([O-])N1CC[NH+](c2ccccc2)CC1 | N | 920.1 |
| O=[N+]([O-])[NH+]1CCN(c2ccccc2)CC1 | N | 836.2 |

## C#Cc1c[nH]c2cc(N(C)C)ccc12

| ion formed | atom | proton affinity (kJ/mol) |
| --- | --- | --- |
| C#Cc1c[nH]c2cc([NH+](C)C)ccc12 | N | 958.9 |

## CC(=O)C[SiH2]Cc1ccco1

| ion formed | atom | proton affinity (kJ/mol) |
| --- | --- | --- |
| CC(=[OH+])C[SiH2]Cc1ccco1 | O | 896.4 |

## NC(CCl)CCc1ccccc1

| ion formed | atom | proton affinity (kJ/mol) |
| --- | --- | --- |
| [NH3+]C(CCl)CCc1ccccc1 | N | 943.7 |

## CCC12CNCCC1c1ccccc1C(C(C)(C)C)S2

| ion formed | atom | proton affinity (kJ/mol) |
| --- | --- | --- |
| CCC12C[NH2+]CCC1c1ccccc1C(C(C)(C)C)S2 | N | 975.0 |
| CCC12CNCCC1c1ccccc1C(C(C)(C)C)[SH+]2 | S | 897.7 |

## FC(F)COCC1CO1

| ion formed | atom | proton affinity (kJ/mol) |
| --- | --- | --- |
| FC(F)COCC1C[OH+]1 | O | 833.4 |

## O=Cc1ncnc(S)n1

| ion formed | atom | proton affinity (kJ/mol) |
| --- | --- | --- |
| O=Cc1nc(S)nc[nH+]1 | N | 873.3 |
| O=Cc1ncnc(S)[nH+]1 | N | 858.4 |
| O=Cc1nc[nH+]c(S)n1 | N | 835.3 |
| [OH+]=Cc1ncnc(S)n1 | O | 789.2 |
| O=Cc1ncnc([SH2+])n1 | S | 713.9 |

## C#CCS(=O)(=O)NCC#N

| ion formed | atom | proton affinity (kJ/mol) |
| --- | --- | --- |
| C#CCS(=O)(=O)NCC#[NH+] | N | 772.9 |
| C#CCS(=O)(=[OH+])NCC#N | O | 770.1 |